## Calculated reaction thermochemistry (gas phase, 298.15 K, ±0.7 kcal/mol)

| reaction | ΔH (kcal/mol) | ΔG (kcal/mol) |
| --- | --- | --- |
| CC(C)CC(C)(C)S(C)(=O)=O + methane, C -> propane, CCC + CCC(C)(C)S(C)(=O)=O | 2.4 | 0.0 |
| CC(C)CC(C)(C)S(C)(=O)=O + chlorine, ClCl -> CC(CCl)CC(C)(C)S(C)(=O)=O + hydrogen chloride, Cl | -30.0 | -28.9 |
| CC(C)CC(C)(C)S(C)(=O)=O + methane, C -> ethane, CC + CCCC(C)(C)S(C)(=O)=O | 2.3 | 0.6 |
| CC(C)CC(C)(C)S(C)(=O)=O + chlorine, ClCl -> CC(C)CC(C)(C)S(=O)(=O)CCl + hydrogen chloride, Cl | -21.9 | -21.0 |
| CC(C)(CC=O)[N+](=O)[O-] + methanol, CO -> COC(O)CC(C)(C)[N+](=O)[O-] | -13.2 | -0.1 |
| CC(C)(CC=O)[N+](=O)[O-] + hydroxylamine, NO -> CC(C)(CC=NO)[N+](=O)[O-] + water, O | -13.6 | -12.2 |
| CC(C)(CC=O)[N+](=O)[O-] + methylamine, CN -> CN=CCC(C)(C)[N+](=O)[O-] + water, O | -5.9 | -5.0 |
| CC(C)(CC=O)[N+](=O)[O-] + hydrogen peroxide, OO -> CC(C)(CC(=O)O)[N+](=O)[O-] + water, O | -88.8 | -87.4 |